Calculated conformers (isolated molecules, atoms numbered as in the SMILES, hydrogens last, from a machine-learned potential, ±0.1 kcal/mol)

**CC(C)(C)/C=C/C=C/C=C/S(C)(=O)=O**

conformer	shape	ΔE (kcal/mol)
1	C1-C2-C5-C6 -120°; C5-C6-C7-C8 -179°; C7-C8-C9-C10 -179°; C9-C10-S11-C12 113°	0.00
2	C1-C2-C5-C6 -3°; C5-C6-C7-C8 178°; C7-C8-C9-C10 -27°; C9-C10-S11-C12 112°	3.03

**CC(C)(C)/C=C/C=C/C=C\S(C)(=O)=O**

conformer	shape	ΔE (kcal/mol)
1	C1-C2-C5-C6 -120°; C5-C6-C7-C8 -179°; C7-C8-C9-C10 -177°; C9-C10-S11-C12 84°	0.00
2	C1-C2-C5-C6 0°; C5-C6-C7-C8 -179°; C7-C8-C9-C10 -176°; C9-C10-S11-C12 81°	0.02
3	C1-C2-C5-C6 0°; C5-C6-C7-C8 -180°; C7-C8-C9-C10 -180°; C9-C10-S11-C12 180°	2.04
4	C1-C2-C5-C6 -122°; C5-C6-C7-C8 25°; C7-C8-C9-C10 -179°; C9-C10-S11-C12 84°	2.87

**CC(C)(C)/C=C/C=C\C=C\S(C)(=O)=O**

conformer	shape	ΔE (kcal/mol)
1	C1-C2-C5-C6 122°; C5-C6-C7-C8 -179°; C7-C8-C9-C10 -180°; C9-C10-S11-C12 112°	0.00
2	C1-C2-C5-C6 -3°; C5-C6-C7-C8 178°; C7-C8-C9-C10 -179°; C9-C10-S11-C12 113°	0.01
3	C1-C2-C5-C6 -122°; C5-C6-C7-C8 42°; C7-C8-C9-C10 -170°; C9-C10-S11-C12 111°	2.58
4	C1-C2-C5-C6 123°; C5-C6-C7-C8 176°; C7-C8-C9-C10 -38°; C9-C10-S11-C12 -113°	3.38

**CC(C)(C)/C=C/C=C/C=C/[Si](C)(C)C**

conformer	shape	ΔE (kcal/mol)
1	C1-C2-C5-C6 0°; C5-C6-C7-C8 -179°; C7-C8-C9-C10 -178°; C9-C10-Si11-C12 5°	0.00
2	C1-C2-C5-C6 121°; C5-C6-C7-C8 -180°; C7-C8-C9-C10 180°; C9-C10-Si11-C12 60°	1.12
3	C1-C2-C5-C6 -120°; C5-C6-C7-C8 31°; C7-C8-C9-C10 -179°; C9-C10-Si11-C12 4°	3.17
4	C1-C2-C5-C6 -125°; C5-C6-C7-C8 24°; C7-C8-C9-C10 178°; C9-C10-Si11-C12 114°	3.22
5	C1-C2-C5-C6 0°; C5-C6-C7-C8 33°; C7-C8-C9-C10 29°; C9-C10-Si11-C12 2°	6.24

**CC(C)(C)/C=C/C=C/C=C\[Si](C)(C)C**

conformer	shape	ΔE (kcal/mol)
1	C1-C2-C5-C6 0°; C5-C6-C7-C8 179°; C7-C8-C9-C10 179°; C9-C10-Si11-C12 -59°	0.00
2	C1-C2-C5-C6 0°; C5-C6-C7-C8 30°; C7-C8-C9-C10 179°; C9-C10-Si11-C12 62°	2.95

**CC(C)(C)/C=C/C=C\C=C\[Si](C)(C)C**

conformer	shape	ΔE (kcal/mol)
1	C1-C2-C5-C6 120°; C5-C6-C7-C8 179°; C7-C8-C9-C10 -179°; C9-C10-Si11-C12 -122°	0.00
2	C1-C2-C5-C6 121°; C5-C6-C7-C8 -179°; C7-C8-C9-C10 178°; C9-C10-Si11-C12 -4°	0.02
3	C1-C2-C5-C6 121°; C5-C6-C7-C8 179°; C7-C8-C9-C10 -179°; C9-C10-Si11-C12 56°	1.16
4	C1-C2-C5-C6 123°; C5-C6-C7-C8 44°; C7-C8-C9-C10 -174°; C9-C10-Si11-C12 1°	2.81
5	C1-C2-C5-C6 1°; C5-C6-C7-C8 -174°; C7-C8-C9-C10 40°; C9-C10-Si11-C12 -122°	3.07